Calculated electron affinities of radicals (gas phase, 298.15 K, from a machine-learned potential, ±1.9 kJ/mol):

{"radical": "CC[C](Br)S(C)(=O)=O", "anion": "CC[C-](Br)S(C)(=O)=O", "electron_affinity_kj_per_mol": 220}
{"radical": "[CH2]S(=O)(=O)C(Br)CC", "anion": "[CH2-]S(=O)(=O)C(Br)CC", "electron_affinity_kj_per_mol": 250}